Computed reaction enthalpies from bond strengths (isolated molecules, 298.15 K, bond dissociation enthalpies in kcal/mol, from a machine-learned potential, ±0.6 kcal/mol)

CC(=O)OCCCCC[N+](=O)[O-] + hydrogen sulfide, S -> CC(=O)OCCCS + CC[N+](=O)[O-]; broken C-C in CC(=O)OCCCCC[N+](=O)[O-] 91.1, S-H in hydrogen sulfide, S 90.9; formed C-S in CC(=O)OCCCS 75.0, C-H in CC[N+](=O)[O-] 102.9; ΔH 182.0 - 177.9 = 4.1 kcal/mol

CC(C)(C)CCCCCC(=O)O + bromine, BrBr -> CC(C)(C)CCCCCBr + O=C(O)Br; broken C-C in CC(C)(C)CCCCCC(=O)O 93.3, Br-Br in bromine, BrBr 46.0; formed C-Br in CC(C)(C)CCCCCBr 71.4, C-Br in O=C(O)Br 68.8; ΔH 139.3 - 140.2 = -0.9 kcal/mol

CC(C)(C)CCCCCC1CC1 + chloromethane, CCl -> CCCCC1CC1 + CC(C)(C)CCCl; broken C-C in CC(C)(C)CCCCCC1CC1 88.2, C-Cl in chloromethane, CCl 83.6; formed C-C in CCCCC1CC1 89.3, C-Cl in CC(C)(C)CCCl 84.2; ΔH 171.8 - 173.5 = -1.7 kcal/mol